## Computed bonds broken and formed (gas phase, 298.15 K, bond dissociation enthalpies in kcal/mol, machine-learned potential, ±0.7 kcal/mol)

CC(C)c1cccc(S(=O)(=O)NCS(C)(=O)=O)c1 + C (methane) → CC(C)c1cccc(S(C)(=O)=O)c1 + CS(=O)(=O)CN; broken S-N in CC(C)c1cccc(S(=O)(=O)NCS(C)(=O)=O)c1 74.1, C-H in C (methane) 104.7; formed S-C in CC(C)c1cccc(S(C)(=O)=O)c1 71.6, N-H in CS(=O)(=O)CN 102.1; ΔH 178.8 - 173.7 = 5.1 kcal/mol